**Enthalpies of isomers (calculated, gas phase, 298.15 K)**

C5H8BrN4OP (±0.2 kcal/mol):

| isomer | relative enthalpy (kcal/mol) |
| --- | --- |
| CP(C)n1c(Br)nnc1/C=N\O | 0.0 |
| CP(C)n1c(Br)nnc1/C=N/O | 0.7 |

C8H18SSi (±0.2 kcal/mol):

| isomer | relative enthalpy (kcal/mol) |
| --- | --- |
| CS[C@@H]1CC[C@H]1[Si](C)(C)C | 0.0 |
| CS[C@@H]1CC[C@@H]1[Si](C)(C)C | 0.0 |

C4H7NO2 (±0.17 kcal/mol):

| isomer | relative enthalpy (kcal/mol) |
| --- | --- |
| CC(=O)C/C=N\O | 0.0 |
| CC(=O)C/C=N/O | 0.8 |

C10H14N2O (±0.6 kcal/mol):

| isomer | relative enthalpy (kcal/mol) |
| --- | --- |
| NC(=O)C[C@@H](N)Cc1ccccc1 | 0.0 |
| NCNC(=O)CCc1ccccc1 | 4.8 |
| Cc1ccc(CNC(=O)CN)cc1 | 6.3 |